## Deprotonation enthalpies, computed (isolated molecules, 298.15 K, from a machine-learned potential, ±2 kJ/mol)

### C=CC1CCCC1C#N

ion formed	atom	deprotonation enthalpy (kJ/mol)
C=CC1CCC[C-]1C#N	C	1555.6

### C=CC1CCCC1C(=O)OC

ion formed	atom	deprotonation enthalpy (kJ/mol)
C=CC1CCC[C-]1C(=O)OC	C	1545.9

### C=CC1CCCC1C(C)=O

ion formed	atom	deprotonation enthalpy (kJ/mol)
C=CC1CCCC1C([CH2-])=O	C	1523.2
C=CC1CCC[C-]1C(C)=O	C	1529.1

### C=CC1CCCC1C(N)=O

ion formed	atom	deprotonation enthalpy (kJ/mol)
C=CC1CCCC1C([NH-])=O	N	1501.1
C=CC1CCC[C-]1C(N)=O	C	1560.9

### C=CC1CCCC1CN

ion formed	atom	deprotonation enthalpy (kJ/mol)
C=CC1CCCC1C[NH-]	N	1646.5

### C=CC1CCCC1CO

ion formed	atom	deprotonation enthalpy (kJ/mol)
C=CC1CCCC1C[O-]	O	1557.8